# Bond dissociation enthalpy by substituent, calculated (gas phase, 298.15 K, ±2 kJ/mol)

substituent: molecule | product | bond dissociation enthalpy (kJ/mol)
- cyclopropyl: C1=CC(C2CC2)OOC1 | [C]1=CCOOC1C1CC1 + [H] | 467
- vinyl: C=CC1C=CCOO1 | C=CC1[C]=CCOO1 + [H] | 467
- 4-(trifluoromethyl)phenyl: FC(F)(F)c1ccc(C2C=CCOO2)cc1 | FC(F)(F)c1ccc(C2[C]=CCOO2)cc1 + [H] | 468
- chloromethyl: ClCC1C=CCOO1 | ClCC1[C]=CCOO1 + [H] | 469
- methylthio: CSC1C=CCOO1 | CSC1[C]=CCOO1 + [H] | 469